**Calculated bonds broken and formed (isolated molecules, 298.15 K, bond dissociation enthalpies in kJ/mol, ±3 kJ/mol)**

CN(C)c1cccc2ccc(C3CC3)cc12 + ammonia (N) → CN(C)c1cccc2ccc(N)cc12 + cyclopropane (C1CC1)
Broken: C-C in CN(C)c1cccc2ccc(C3CC3)cc12 472, N-H in ammonia (N) 449
Formed: C-N in CN(C)c1cccc2ccc(N)cc12 436, C-H in cyclopropane (C1CC1) 455
ΔH = 921 - 891 = 30 kJ/mol